**Conformers, computed (gas phase, atoms numbered as in the SMILES, hydrogens last, from a machine-learned potential, ±0.4 kJ/mol)**

C#C[C@H]1C=C[C@H](c2ccc(OC)cc2)C=C1:

{"conformer": "1", "shape": "C5-C6-C7-C8 118°; C9-C10-O11-C12 -1°", "delta_e_kj_per_mol": 0.00}
{"conformer": "2", "shape": "C5-C6-C7-C8 118°; C9-C10-O11-C12 -180°", "delta_e_kj_per_mol": 0.63}

C#CC[C@H]1C=C[C@H](C#CC)C=C1:

{"conformer": "1", "shape": "C2-C3-C4-C5 62°", "delta_e_kj_per_mol": 0.00}
{"conformer": "2", "shape": "C2-C3-C4-C5 -62°", "delta_e_kj_per_mol": 2.09}